## Bond lengths and angles, computed (gas phase, atoms numbered as in the SMILES, hydrogens last)

### C[C@@H](C[S@@](C)=O)OC(=O)Cc1ccc(F)cc1

bond,length (Å)
C1-C2,1.513
C2-C3,1.517
C3-S4,1.813
S4-C5,1.795
S4=O6,1.484
C2-O7,1.449
O7-C8,1.344
C8=O9,1.203
C8-C10,1.511
C10-C11,1.509
C11:C12,1.392
C12:C13,1.391
C13:C14,1.382
C14-F15,1.342
C14:C16,1.384
C16:C17,1.389
C17:C11,1.395

angle,value (degrees)
C1-C2-C3,112.8
C1-C2-O7,109.3
C3-C2-O7,105.7
C2-C3-S4,114.6
C3-S4-C5,99.0
C3-S4-O6,105.7
C5-S4-O6,106.1
C2-O7-C8,116.5
O7-C8-O9,124.3
O7-C8-C10,110.6
O9-C8-C10,125.1
C8-C10-C11,110.1
C10-C11-C12,121.1
C10-C11-C17,119.9

### C[C@@H](C[S@@](C)=O)OC(=O)Cc1cccs1

bond,length (Å)
C1-C2,1.508
C2-C3,1.525
C3-S4,1.815
S4-C5,1.795
S4=O6,1.486
C2-O7,1.450
O7-C8,1.340
C8=O9,1.206
C8-C10,1.511
C10-C11,1.500
C11:C12,1.367
C12:C13,1.422
C13:C14,1.365
C14:S15,1.713
S15:C11,1.722

angle,value (degrees)
C1-C2-C3,112.8
C1-C2-O7,106.5
C3-C2-O7,108.4
C2-C3-S4,113.0
C3-S4-C5,97.4
C3-S4-O6,107.3
C5-S4-O6,106.8
C2-O7-C8,115.9
O7-C8-O9,124.3
O7-C8-C10,110.9
O9-C8-C10,124.7
C8-C10-C11,109.7
C10-C11-C12,127.3
C10-C11-S15,121.7

### C[C@@H](C[S@](C)=O)OC(=O)Cc1cccs1

bond,length (Å)
C1-C2,1.509
C2-C3,1.522
C3-S4,1.808
S4-C5,1.795
S4=O6,1.484
C2-O7,1.448
O7-C8,1.343
C8=O9,1.204
C8-C10,1.511
C10-C11,1.500
C11:C12,1.367
C12:C13,1.422
C13:C14,1.364
C14:S15,1.713
S15:C11,1.722

angle,value (degrees)
C1-C2-C3,113.6
C1-C2-O7,106.2
C3-C2-O7,108.0
C2-C3-S4,111.1
C3-S4-C5,95.4
C3-S4-O6,107.8
C5-S4-O6,106.6
C2-O7-C8,116.2
O7-C8-O9,124.4
O7-C8-C10,110.6
O9-C8-C10,125.0
C8-C10-C11,110.1
C10-C11-C12,127.2
C10-C11-S15,121.9